# Computed conformers (isolated molecules, atoms numbered as in the SMILES, hydrogens last, ±0.1 kcal/mol)

## O=C(Cc1ccccc1)[C@H]1C[C@H]2OCN[C@H]2NCO1

conformer,shape,relative energy (kcal/mol)
1,O1-C2-C3-C4 116°; C2-C3-C4-C5 111°; O1-C2-C10-C11 24°,0.00
2,O1-C2-C3-C4 -108°; C2-C3-C4-C5 -113°; O1-C2-C10-C11 77°,0.42
3,O1-C2-C3-C4 -2°; C2-C3-C4-C5 -72°; O1-C2-C10-C11 67°,2.22
4,O1-C2-C3-C4 -124°; C2-C3-C4-C5 -116°; O1-C2-C10-C11 -115°; hydrogen bond N17-H···O1 2.11 Å,3.46
5,O1-C2-C3-C4 -6°; C2-C3-C4-C5 -85°; O1-C2-C10-C11 72°,3.65

## O=C(Cc1ccccc1)[C@H]1C[C@H]2OCN[C@@H]2NCO1

conformer,shape,relative energy (kcal/mol)
1,O1-C2-C3-C4 -108°; C2-C3-C4-C5 -107°; O1-C2-C10-C11 75°,0.00
2,O1-C2-C3-C4 120°; C2-C3-C4-C5 112°; O1-C2-C10-C11 22°,0.48
3,O1-C2-C3-C4 -9°; C2-C3-C4-C5 -85°; O1-C2-C10-C11 77°,2.30
4,O1-C2-C3-C4 -87°; C2-C3-C4-C5 55°; O1-C2-C10-C11 8°,2.44
5,O1-C2-C3-C4 12°; C2-C3-C4-C5 102°; O1-C2-C10-C11 28°,2.45

## O=C(Cc1ccccc1)[C@H]1C[C@@H]2OCN[C@H]2NCO1

conformer,shape,relative energy (kcal/mol)
1,O1-C2-C3-C4 120°; C2-C3-C4-C5 -61°; O1-C2-C10-C11 20°,0.00
2,O1-C2-C3-C4 -106°; C2-C3-C4-C5 -102°; O1-C2-C10-C11 76°,0.58
3,O1-C2-C3-C4 -107°; C2-C3-C4-C5 -103°; O1-C2-C10-C11 76°,2.15
4,O1-C2-C3-C4 11°; C2-C3-C4-C5 -76°; O1-C2-C10-C11 23°,2.33
5,O1-C2-C3-C4 90°; C2-C3-C4-C5 -55°; O1-C2-C10-C11 -142°,2.69

## O=C(Cc1ccccc1)C1CCC1

conformer,shape,relative energy (kcal/mol)
1,O1-C2-C3-C4 -127°; C2-C3-C4-C5 -104°; O1-C2-C10-C11 -18°,0.00
2,O1-C2-C3-C4 121°; C2-C3-C4-C5 104°; O1-C2-C10-C11 111°,0.38
3,O1-C2-C3-C4 131°; C2-C3-C4-C5 -69°; O1-C2-C10-C11 10°,0.45
4,O1-C2-C3-C4 -121°; C2-C3-C4-C5 -97°; O1-C2-C10-C11 -17°,0.82
5,O1-C2-C3-C4 -142°; C2-C3-C4-C5 -103°; O1-C2-C10-C11 -105°,1.18

## O=C(Cc1ccccc1)[C@H]1CC[C@H]2CCO[C@H]2N1

conformer,shape,relative energy (kcal/mol)
1,O1-C2-C3-C4 89°; C2-C3-C4-C5 -49°; O1-C2-C10-C11 -153°,0.00
2,O1-C2-C3-C4 92°; C2-C3-C4-C5 -47°; O1-C2-C10-C11 -148°,0.08
3,O1-C2-C3-C4 -114°; C2-C3-C4-C5 57°; O1-C2-C10-C11 -139°; hydrogen bond N18-H···O1 2.18 Å,0.99
4,O1-C2-C3-C4 -15°; C2-C3-C4-C5 -103°; O1-C2-C10-C11 -136°; hydrogen bond N18-H···O1 2.18 Å,2.02

## O=C(Cc1ccccc1)[C@H]1CC[C@@H]2CCO[C@H]2N1

conformer,shape,relative energy (kcal/mol)
1,O1-C2-C3-C4 -105°; C2-C3-C4-C5 -107°; O1-C2-C10-C11 80°; C2 on C10 equatorial; C14 on C13 equatorial; O16 on C17 equatorial,0.00
2,O1-C2-C3-C4 -104°; C2-C3-C4-C5 71°; O1-C2-C10-C11 80°; C2 on C10 equatorial; C14 on C13 equatorial; O16 on C17 equatorial,0.01
3,O1-C2-C3-C4 -116°; C2-C3-C4-C5 56°; O1-C2-C10-C11 -141°; C2 on C10 equatorial; C14 on C13 equatorial; O16 on C17 equatorial,1.14
4,O1-C2-C3-C4 -118°; C2-C3-C4-C5 -125°; O1-C2-C10-C11 -94°; C2 on C10 equatorial; C14 on C13 equatorial; O16 on C17 equatorial,1.14
5,O1-C2-C3-C4 -114°; C2-C3-C4-C5 58°; O1-C2-C10-C11 -144°; C2 on C10 equatorial; C14 on C13 equatorial; O16 on C17 equatorial,1.14